## Bond lengths and angles, calculated (isolated molecules, atoms numbered as in the SMILES, hydrogens last)

### C#C[C@@H]1C[C@](/C=N/c2nn[nH]n2)(OC)C1

| bond | length (Å) |
| --- | --- |
| C1#C2 | 1.206 |
| C2-C3 | 1.451 |
| C3-C4 | 1.551 |
| C4-C5 | 1.544 |
| C5-C6 | 1.499 |
| C6=N7 | 1.275 |
| N7-C8 | 1.390 |
| C8:N9 | 1.358 |
| N9:N10 | 1.305 |
| N10:N11 | 1.320 |
| N11:N12 | 1.321 |
| C5-O13 | 1.404 |
| O13-C14 | 1.416 |
| C5-C15 | 1.543 |
| C15-C3 | 1.551 |
| N12:C8 | 1.328 |

| angle | value (degrees) |
| --- | --- |
| C1-C2-C3 | 178.5 |
| C2-C3-C4 | 117.8 |
| C2-C3-C15 | 118.1 |
| C4-C3-C15 | 88.4 |
| C3-C4-C5 | 88.2 |
| C4-C5-C6 | 110.4 |
| C4-C5-O13 | 112.5 |
| C4-C5-C15 | 88.9 |
| C6-C5-O13 | 110.3 |
| C6-C5-C15 | 114.6 |
| O13-C5-C15 | 118.4 |
| C5-C6-N7 | 121.7 |
| C6-N7-C8 | 117.0 |
| N7-C8-N9 | 126.4 |

### C=CC[C@H]1O[C@H]1[S@](C)=O

| bond | length (Å) |
| --- | --- |
| C1=C2 | 1.331 |
| C2-C3 | 1.500 |
| C3-C4 | 1.504 |
| C4-O5 | 1.441 |
| O5-C6 | 1.417 |
| C6-S7 | 1.799 |
| S7-C8 | 1.794 |
| S7=O9 | 1.482 |
| C6-C4 | 1.462 |

| angle | value (degrees) |
| --- | --- |
| C1-C2-C3 | 124.0 |
| C2-C3-C4 | 110.4 |
| C3-C4-O5 | 117.8 |
| C3-C4-C6 | 123.1 |
| O5-C4-C6 | 58.5 |
| C4-O5-C6 | 61.5 |
| O5-C6-S7 | 115.8 |
| O5-C6-C4 | 60.0 |
| S7-C6-C4 | 120.4 |
| C6-S7-C8 | 94.2 |
| C6-S7-O9 | 105.3 |
| C8-S7-O9 | 107.4 |

### C=CC[C@H]1O[C@H]1[S@@](C)=O

| bond | length (Å) |
| --- | --- |
| C1=C2 | 1.332 |
| C2-C3 | 1.498 |
| C3-C4 | 1.505 |
| C4-O5 | 1.441 |
| O5-C6 | 1.414 |
| C6-S7 | 1.805 |
| S7-C8 | 1.796 |
| S7=O9 | 1.479 |
| C6-C4 | 1.466 |

| angle | value (degrees) |
| --- | --- |
| C1-C2-C3 | 124.2 |
| C2-C3-C4 | 110.6 |
| C3-C4-O5 | 117.9 |
| C3-C4-C6 | 125.4 |
| O5-C4-C6 | 58.2 |
| C4-O5-C6 | 61.8 |
| O5-C6-S7 | 119.3 |
| O5-C6-C4 | 60.0 |
| S7-C6-C4 | 124.8 |
| C6-S7-C8 | 93.8 |
| C6-S7-O9 | 110.5 |
| C8-S7-O9 | 106.5 |

### OCCn1ccc2c1CCCCCC2

| bond | length (Å) |
| --- | --- |
| O1-C2 | 1.412 |
| C2-C3 | 1.521 |
| C3-N4 | 1.447 |
| N4:C5 | 1.374 |
| C5:C6 | 1.374 |
| C6:C7 | 1.421 |
| C7:C8 | 1.379 |
| C8-C9 | 1.493 |
| C9-C10 | 1.534 |
| C10-C11 | 1.531 |
| C11-C12 | 1.540 |
| C12-C13 | 1.528 |
| C13-C14 | 1.535 |
| C8:N4 | 1.379 |
| C14-C7 | 1.493 |

| angle | value (degrees) |
| --- | --- |
| O1-C2-C3 | 111.9 |
| C2-C3-N4 | 111.6 |
| C3-N4-C5 | 123.9 |
| C3-N4-C8 | 126.4 |
| C5-N4-C8 | 109.1 |
| N4-C5-C6 | 108.3 |
| C5-C6-C7 | 107.3 |
| C6-C7-C8 | 107.4 |
| C6-C7-C14 | 128.1 |
| C8-C7-C14 | 124.0 |
| C7-C8-C9 | 128.6 |
| C7-C8-N4 | 107.9 |
| C9-C8-N4 | 123.4 |
| C8-C9-C10 | 114.7 |

### C#CC(F)(F)[C@H]1c2c(cccc2[Si](C)(C)C)N[C@]1(S)/C=N/O

| bond | length (Å) |
| --- | --- |
| C1#C2 | 1.203 |
| C2-C3 | 1.467 |
| C3-F4 | 1.365 |
| C3-F5 | 1.361 |
| C3-C6 | 1.527 |
| C6-C7 | 1.517 |
| C7:C8 | 1.396 |
| C8:C9 | 1.384 |
| C9:C10 | 1.391 |
| C10:C11 | 1.392 |
| C11:C12 | 1.407 |
| C12-Si13 | 1.888 |
| Si13-C14 | 1.866 |
| Si13-C15 | 1.872 |
| Si13-C16 | 1.868 |
| C8-N17 | 1.422 |
| N17-C18 | 1.476 |
| C18-S19 | 1.823 |
| C18-C20 | 1.506 |
| C20=N21 | 1.270 |
| N21-O22 | 1.399 |
| C18-C6 | 1.548 |
| C12:C7 | 1.398 |

| angle | value (degrees) |
| --- | --- |
| C1-C2-C3 | 178.2 |
| C2-C3-F4 | 108.1 |
| C2-C3-F5 | 109.5 |
| C2-C3-C6 | 116.1 |
| F4-C3-F5 | 105.5 |
| F4-C3-C6 | 107.8 |
| F5-C3-C6 | 109.3 |
| C3-C6-C7 | 110.3 |
| C3-C6-C18 | 115.6 |
| C7-C6-C18 | 100.3 |
| C6-C7-C8 | 107.9 |
| C6-C7-C12 | 130.4 |
| C8-C7-C12 | 121.6 |
| C7-C8-C9 | 121.8 |

### C#CC(F)(F)[C@H]1c2c(cccc2[Si](C)(C)C)N[C@@]1(S)/C=N/O

| bond | length (Å) |
| --- | --- |
| C1#C2 | 1.202 |
| C2-C3 | 1.464 |
| C3-F4 | 1.365 |
| C3-F5 | 1.363 |
| C3-C6 | 1.530 |
| C6-C7 | 1.514 |
| C7:C8 | 1.397 |
| C8:C9 | 1.385 |
| C9:C10 | 1.391 |
| C10:C11 | 1.392 |
| C11:C12 | 1.407 |
| C12-Si13 | 1.887 |
| Si13-C14 | 1.870 |
| Si13-C15 | 1.872 |
| Si13-C16 | 1.866 |
| C8-N17 | 1.403 |
| N17-C18 | 1.448 |
| C18-S19 | 1.851 |
| C18-C20 | 1.495 |
| C20=N21 | 1.271 |
| N21-O22 | 1.396 |
| C18-C6 | 1.556 |
| C12:C7 | 1.397 |

| angle | value (degrees) |
| --- | --- |
| C1-C2-C3 | 178.5 |
| C2-C3-F4 | 109.5 |
| C2-C3-F5 | 108.6 |
| C2-C3-C6 | 115.7 |
| F4-C3-F5 | 105.4 |
| F4-C3-C6 | 108.9 |
| F5-C3-C6 | 108.2 |
| C3-C6-C7 | 110.5 |
| C3-C6-C18 | 113.9 |
| C7-C6-C18 | 101.6 |
| C6-C7-C8 | 107.6 |
| C6-C7-C12 | 130.6 |
| C8-C7-C12 | 121.7 |
| C7-C8-C9 | 121.6 |